Vibrations of O=C[C@@H]1CSC[C@@H]2NCCSC[C@]12NO, C9H16N2O2S2, calculated (isolated molecules, harmonic):

Vibrational wavenumbers, cm⁻¹: 56, 97, 118, 130, 143, 170, 189, 224, 231, 277, 280, 295, 315, 324, 345, 365, 389, 444, 459, 478, 490, 550, 638, 666, 682, 696, 724, 744, 776, 798, 826, 834, 893, 915, 922, 946, 980, 996, 1026, 1049, 1056, 1066, 1085, 1109, 1140, 1161, 1191, 1225, 1237, 1239, 1250, 1272, 1275, 1297, 1313, 1328, 1332, 1346, 1356, 1370, 1398, 1414, 1425, 1453, 1456, 1466, 1468, 1488, 1496, 1500, 1762, 2965, 2982, 2995, 3049, 3053, 3059, 3063, 3073, 3091, 3110, 3114, 3118, 3155, 3437, 3535, 3834
Zero-point energy: 7.011 eV
Entropy at 298.15 K (vibrations below 60 cm^-1 counted as 60): 496.1 J/(mol K)
Rotational constants (GHz): 0.653, 0.435, 0.393